Geometry, calculated (isolated molecules, Å, at the energy minimum):

28
C12H14OS
C -0.785 -0.505 1.413
C 1.165 -1.862 0.457
H -2.744 1.343 0.784
C 0.124 -1.697 1.524
C -0.043 0.824 1.245
H -1.320 -0.952 -0.641
H -2.563 1.153 -0.955
C 0.147 1.513 -1.097
S -0.535 1.289 -2.664
C 1.513 1.566 -1.169
H 3.053 1.439 -2.755
H 1.886 -1.044 0.500
H 0.642 -3.425 2.613
C 0.001 -2.558 2.536
H -1.344 -0.401 2.349
H 1.700 -2.801 0.580
H 1.088 1.134 -4.474
C -1.783 -0.519 0.247
H -0.739 -2.414 3.311
H 0.724 -1.845 -0.541
C 2.006 1.426 -2.495
H -2.672 -1.100 0.477
C -0.715 1.641 0.137
O 0.916 1.175 1.885
H 2.134 1.699 -0.296
C 1.005 1.266 -3.409
H -0.778 2.687 0.436
C -2.082 0.964 0.003
SMILES: C=C(C)[C@@H]1CC[C@H](c2cccs2)C1=O

22
C7H11BO3
C 1.269 -0.042 1.038
H 1.932 0.027 -1.021
H 2.194 1.542 -0.176
O -2.002 -0.007 -0.362
H 2.100 -0.679 1.334
H -1.098 -0.496 2.664
O -1.421 1.282 -2.770
H -0.720 -3.354 1.631
B -0.184 1.438 -2.241
C 0.104 1.143 -0.711
H -2.028 0.918 -2.110
H -0.166 2.064 -0.175
C -0.765 -1.282 1.994
H 0.224 -1.712 0.166
C 1.508 0.706 -0.279
C -1.035 -2.552 2.285
H 0.557 2.032 -3.922
H 1.093 0.675 1.844
H -1.578 -2.823 3.178
O 0.845 1.869 -3.020
C -0.015 -0.838 0.784
C -0.815 0.090 -0.130
SMILES: C=C[C@@H]1CC[C@@H](B(O)O)C1=O

22
C7H11BO3
H -2.035 0.443 -3.578
H 0.962 -0.793 -2.317
H 1.236 2.002 3.736
H 1.679 0.221 3.519
H 0.275 2.055 1.506
C 1.239 1.122 3.110
C 0.717 1.140 1.886
O -1.340 -0.019 -3.103
C -0.716 -0.443 0.536
H -1.073 -2.028 -0.820
H -2.940 0.071 -0.378
C 0.818 -0.977 -1.255
H 1.109 -0.910 1.475
C 1.399 0.141 -0.380
C 0.688 -0.033 0.968
H 1.137 1.116 -0.799
O -2.867 0.227 -1.330
H 2.481 0.098 -0.286
O -1.729 -0.279 1.183
H 1.303 -1.922 -1.008
B -1.678 -0.220 -1.801
C -0.664 -1.013 -0.864
SMILES: C=C[C@@H]1CC[C@H](B(O)O)C1=O

25
C10H14O
C 1.786 -0.662 2.164
H -0.151 -0.305 -3.613
H 0.211 -0.979 -1.441
H 2.628 0.020 2.122
C 0.879 0.345 0.043
H -1.988 -1.314 -0.482
H -0.262 2.716 -0.830
C 0.564 -0.206 1.436
C -1.040 2.258 -1.443
C -0.585 0.922 -1.952
C -1.324 -0.605 0.007
C 1.894 -1.813 2.824
H -1.935 2.168 -0.827
H 1.073 -2.516 2.886
O 1.827 1.035 -0.233
H -1.264 2.930 -2.268
H -0.130 -2.171 0.896
H 2.812 -2.081 3.326
H 0.145 0.661 1.966
C -0.214 -0.109 -0.928
H -1.183 -1.373 2.064
H -0.761 1.397 -3.998
C -0.558 -1.209 1.189
C -0.497 0.655 -3.257
H -1.929 0.236 0.351
SMILES: C=C[C@@H]1CC[C@@H](C(=C)C)C1=O

25
C10H14O
C 0.613 1.854 2.760
H -0.181 -1.256 2.466
H 2.565 -0.713 -2.051
H 1.002 -0.541 1.372
C -1.127 0.561 -0.194
C 0.502 -0.513 -1.721
H -1.531 -1.080 -1.505
H 0.922 2.819 3.133
H 1.944 -1.463 -0.486
H 1.155 0.989 3.116
H -1.474 -2.151 0.604
H -0.246 1.196 -2.775
C -0.396 1.750 1.896
H 1.148 0.412 -3.545
H -1.901 0.274 1.717
H -0.461 -0.322 -3.622
C 1.731 -0.918 -1.394
C -0.515 -1.699 0.341
H -0.916 2.638 1.560
C -0.052 -0.792 1.490
O -1.579 1.522 -0.763
H 0.179 -2.509 0.129
C 0.229 0.239 -2.989
C -0.895 0.466 1.316
C -0.715 -0.764 -0.852
SMILES: C=C[C@@H]1CC[C@H](C(=C)C)C1=O

21
C8H10O3
H 2.621 2.000 0.550
H 3.349 1.394 2.133
H -0.542 -0.358 -2.206
C -1.444 -0.169 -0.269
C 2.677 1.228 1.305
C 0.622 0.898 -0.865
O -3.084 -1.194 -1.665
H -2.249 -1.899 1.127
C 1.957 0.111 1.226
H 2.040 -0.644 1.999
H -1.918 0.630 0.315
H 0.470 1.832 -0.319
O -2.900 -1.977 0.405
O -0.518 -1.429 1.587
C -0.707 0.424 -1.465
H 1.394 -1.062 -0.448
C 1.001 -0.207 0.121
C -2.545 -1.163 -0.595
C -0.341 -0.708 0.630
H -1.268 1.219 -1.947
H 1.387 1.071 -1.618
SMILES: C=C[C@@H]1CC[C@@H](C(=O)O)C1=O